## Calculated deprotonation enthalpies (isolated molecules, 298.15 K, ±0.5 kcal/mol)

### CCc1cncc(S)c1

| ion formed | atom | deprotonation enthalpy (kcal/mol) |
| --- | --- | --- |
| CCc1cncc([S-])c1 | S | 335.0 |

### C=C(C)C(=O)C1CO1

| ion formed | atom | deprotonation enthalpy (kcal/mol) |
| --- | --- | --- |
| C=C(C)C(=O)[C-]1CO1 | C | 371.8 |

### NCCOCCN

| ion formed | atom | deprotonation enthalpy (kcal/mol) |
| --- | --- | --- |
| [NH-]CCOCCN | N | 388.5 |

### O=CC(O)C(O)C(F)F

| ion formed | atom | deprotonation enthalpy (kcal/mol) |
| --- | --- | --- |
| O=CC(O)C([O-])C(F)F | O | 345.4 |
| O=C[C-](O)C(O)C(F)F | C | 345.8 |
| O=CC([O-])C(O)C(F)F | O | 346.1 |

### SCc1ccccc1

| ion formed | atom | deprotonation enthalpy (kcal/mol) |
| --- | --- | --- |
| [S-]Cc1ccccc1 | S | 350.1 |